Geometry, computed (isolated molecules, Å, at the energy minimum)

**COCCC(=C=O)c1ccc(N)cc1, C11H13NO2**

27
C11H13NO2
C 2.569 -2.772 -2.244
O 2.466 -1.373 -2.128
C 1.153 -0.974 -1.808
C 1.132 0.541 -1.729
C -0.202 1.066 -1.251
C -0.967 1.681 -2.133
O -1.635 2.230 -2.914
C -0.665 0.916 0.141
C 0.210 0.494 1.143
C -0.210 0.367 2.462
C -1.522 0.663 2.825
N -1.965 0.479 4.140
C -2.405 1.082 1.828
C -1.984 1.202 0.514
H 3.601 -3.003 -2.492
H 1.916 -3.152 -3.036
H 2.304 -3.267 -1.305
H 0.450 -1.317 -2.578
H 0.842 -1.417 -0.855
H 1.370 0.947 -2.711
H 1.923 0.874 -1.055
H 1.239 0.262 0.904
H 0.492 0.034 3.216
H -2.745 1.063 4.391
H -1.233 0.546 4.828
H -3.433 1.306 2.084
H -2.699 1.523 -0.234

Rotational constants (GHz): 0.913, 0.383, 0.284

**COCCC=C=O, C5H8O2**

15
C5H8O2
C -0.428 -2.034 0.630
O -0.663 -0.702 0.237
C 0.201 0.208 0.881
C 0.026 1.547 0.204
C 0.327 1.482 -1.272
C 0.097 0.440 -2.045
O -0.064 -0.436 -2.793
H -0.584 -2.162 1.705
H -1.130 -2.660 0.089
H 0.593 -2.340 0.383
H 1.239 -0.131 0.783
H -0.042 0.274 1.947
H -0.990 1.905 0.381
H 0.705 2.263 0.666
H 0.714 2.345 -1.795

Rotational constants (GHz): 3.489, 2.289, 1.457

**COc1ccc(C(=C=O)CC2CCC2)cc1, C14H16O2**

32
C14H16O2
C 4.158 3.891 0.753
O 3.351 3.354 1.780
C 2.364 2.499 1.397
C 2.108 2.121 0.087
C 1.067 1.229 -0.188
C 0.271 0.705 0.825
C -0.816 -0.236 0.509
C -1.576 -0.700 1.484
O -2.245 -1.106 2.347
C -1.089 -0.697 -0.904
C -2.197 -1.721 -1.013
C -1.954 -3.150 -0.470
C -2.734 -3.693 -1.687
C -2.468 -2.348 -2.398
C 0.548 1.104 2.144
C 1.572 1.983 2.427
H 3.564 4.480 0.051
H 4.881 4.533 1.243
H 4.682 3.102 0.209
H 2.700 2.500 -0.731
H 0.889 0.949 -1.216
H -1.331 0.172 -1.523
H -0.170 -1.131 -1.313
H -3.128 -1.320 -0.603
H -0.894 -3.402 -0.532
H -2.320 -3.394 0.525
H -2.366 -4.599 -2.162
H -3.790 -3.816 -1.456
H -3.262 -1.919 -3.006
H -1.549 -2.388 -2.984
H -0.048 0.715 2.961
H 1.782 2.283 3.444

Rotational constants (GHz): 1.378, 0.216, 0.192